Vibrations, computed (gas phase, harmonic)

CN(C)[C@@H]1CCCc2n[nH]cc21, C9H15N3

Vibrational wavenumbers, cm⁻¹: 73, 88, 131, 202, 221, 260, 263, 303, 314, 341, 380, 433, 452, 493, 508, 556, 654, 669, 689, 761, 824, 851, 892, 907, 944, 961, 991, 1060, 1065, 1072, 1080, 1099, 1122, 1158, 1170, 1189, 1202, 1216, 1244, 1273, 1306, 1314, 1347, 1356, 1368, 1375, 1402, 1417, 1441, 1468, 1485, 1488, 1490, 1495, 1501, 1506, 1513, 1526, 1530, 1615, 2953, 2960, 3002, 3024, 3034, 3035, 3068, 3072, 3084, 3088, 3095, 3115, 3124, 3271, 3692
Zero-point energy: 149.6 kcal/mol
Entropy at 298.15 K (vibrations below 60 cm^-1 counted as 60): 424.8 J/(mol K)
Rotational constants (GHz): 1.455, 0.809, 0.587

CN(C)[C@@H]1CCCc2onc(CNc3cccc4cc[nH]c34)c2C1, C19H24N4O

Vibrational wavenumbers, cm⁻¹: 20, 47, 56, 60, 82, 95, 102, 119, 165, 175, 216, 225, 248, 250, 255, 258, 276, 286, 308, 323, 342, 367, 410, 432, 456, 470, 484, 501, 510, 534, 539, 565, 589, 599, 620, 648, 662, 676, 721, 733, 738, 752, 764, 802, 836, 843, 850, 870, 873, 886, 900, 903, 912, 954, 961, 967, 976, 1010, 1025, 1044, 1066, 1068, 1073, 1084, 1090, 1096, 1102, 1122, 1133, 1135, 1159, 1187, 1189, 1206, 1214, 1237, 1244, 1257, 1264, 1280, 1291, 1304, 1311, 1314, 1331, 1341, 1365, 1376, 1382, 1388, 1394, 1397, 1417, 1444, 1448, 1462, 1472, 1478, 1480, 1489, 1490, 1494, 1497, 1500, 1505, 1512, 1517, 1524, 1526, 1535, 1554, 1630, 1667, 1674, 2938, 2951, 3002, 3012, 3021, 3026, 3030, 3044, 3067, 3069, 3074, 3078, 3096, 3097, 3103, 3123, 3124, 3166, 3181, 3200, 3246, 3266, 3534, 3618
Zero-point energy: 257.4 kcal/mol
Entropy at 298.15 K (vibrations below 60 cm^-1 counted as 60): 616.3 J/(mol K)
Rotational constants (GHz): 0.301, 0.268, 0.213

CN(C)[C@@H]1CCNN1, C5H13N3

Vibrational wavenumbers, cm⁻¹: 71, 124, 214, 259, 281, 320, 323, 397, 464, 571, 634, 741, 809, 830, 884, 899, 942, 952, 995, 1030, 1069, 1097, 1107, 1112, 1123, 1191, 1211, 1241, 1266, 1306, 1317, 1329, 1356, 1411, 1424, 1434, 1468, 1488, 1497, 1504, 1510, 1518, 1524, 1534, 2974, 2978, 3046, 3066, 3076, 3079, 3085, 3108, 3118, 3122, 3133, 3499, 3531
Zero-point energy: 120.9 kcal/mol
Entropy at 298.15 K (vibrations below 60 cm^-1 counted as 60): 367.6 J/(mol K)
Rotational constants (GHz): 3.821, 1.488, 1.450

CN(C)[C@@H]1CCO[C@@H](Cl)CC1, C8H16ClNO

Vibrational wavenumbers, cm⁻¹: 63, 89, 111, 178, 219, 237, 254, 256, 286, 308, 333, 370, 409, 437, 478, 506, 569, 583, 707, 789, 842, 863, 892, 915, 984, 1030, 1047, 1066, 1068, 1084, 1111, 1124, 1157, 1167, 1188, 1198, 1236, 1246, 1295, 1301, 1308, 1314, 1346, 1366, 1375, 1395, 1404, 1420, 1422, 1446, 1474, 1477, 1488, 1493, 1495, 1505, 1514, 1523, 1525, 2946, 2959, 3007, 3040, 3045, 3047, 3055, 3069, 3080, 3088, 3097, 3099, 3114, 3118, 3130, 3132
Zero-point energy: 150.6 kcal/mol
Entropy at 298.15 K (vibrations below 60 cm^-1 counted as 60): 438.5 J/(mol K)
Rotational constants (GHz): 2.187, 0.478, 0.442